Isomers, calculated (gas phase, 298.15 K, from a machine-learned potential, ±0.9 kJ/mol)

C7H9N3O4:

{"isomer": "O=C(Nc1conn1)[C@@H]1C[C@H](O)CO1", "delta_h_relative_to_the_lowest_isomer_listed_kj_per_mol": 0}
{"isomer": "O=C(Nc1conn1)[C@@H]1C[C@@H](O)CO1", "delta_h_relative_to_the_lowest_isomer_listed_kj_per_mol": 6}

C7H14O2S:

{"isomer": "CCO[C@@H]1C[C@H](CCO)S1", "delta_h_relative_to_the_lowest_isomer_listed_kj_per_mol": 0}
{"isomer": "CCO[C@@H]1C[C@@H](CCO)S1", "delta_h_relative_to_the_lowest_isomer_listed_kj_per_mol": 4}